Relaxed molecules: calculated positions (Å); atoms in no particular order

20
C6H11NO2
O -1.239 -0.382 0.722
H -0.531 2.307 -0.954
C 1.275 1.717 -1.980
H 1.966 0.876 -1.999
H 0.574 1.325 0.021
C 0.172 1.467 -0.983
N 1.904 0.175 2.468
H -1.181 -2.441 0.577
C -1.615 -0.002 -0.580
H -2.153 -0.812 -1.076
H 0.865 1.851 -2.979
C 0.117 -1.708 2.124
H 1.831 2.611 -1.705
H -0.652 -1.622 2.890
H 0.258 -1.593 -0.024
H -2.261 0.867 -0.443
O -0.531 0.294 -1.396
C 1.112 -0.657 2.335
H 0.602 -2.677 2.235
C -0.513 -1.592 0.747

SMILES: CCOCOCCC#N


24
C5H14BNO2Si
H -1.959 -2.425 2.366
Si 0.651 0.749 -0.400
N -1.931 -0.319 1.866
H -0.707 -2.328 -1.245
H 0.833 0.892 2.068
H 1.589 -1.493 0.159
H 2.065 1.878 1.279
H 0.679 1.478 -2.769
H -1.411 -0.202 -1.382
H -1.765 1.155 -0.322
B -1.361 -2.286 0.589
H 2.789 -0.455 -0.606
H -2.033 0.695 1.921
O -0.935 -2.925 -0.534
H 0.280 2.825 -1.703
H 1.949 2.278 -1.847
C -1.176 0.237 -0.408
H 1.561 -1.242 -1.585
C 1.738 -0.752 -0.627
C 0.912 1.942 -1.810
C 1.019 1.568 1.233
O -1.673 -3.029 1.669
H 0.405 2.459 1.379
C -1.518 -0.700 0.709

SMILES: C[Si](C)(C)CC(=N)B(O)O